## Acidities (calculated, isolated molecules, 298.15 K, ±0.6 kcal/mol)

### CSCNC(=O)C(N)[N+](=O)[O-]

ion formed                    atom  deprotonation enthalpy (kcal/mol)
CSCNC(=O)[C-](N)[N+](=O)[O-]  C     328.7
CSC[N-]C(=O)C(N)[N+](=O)[O-]  N     339.1

### CSCNC(=O)CN

ion formed       atom  deprotonation enthalpy (kcal/mol)
CSC[N-]C(=O)CN   N     352.9
CSCNC(=O)[CH-]N  C     371.4

### C[Si](C)(C)C(N)C(=O)NCOc1ccccc1

ion formed                           atom  deprotonation enthalpy (kcal/mol)
C[Si](C)(C)C(N)C(=O)[N-]COc1ccccc1   N     347.4
C[Si](C)(C)[C-](N)C(=O)NCOc1ccccc1   C     361.7
C[Si](C)(C)C([NH-])C(=O)NCOc1ccccc1  N     369.7

### C[Si](C)(C)CNC(=O)C(N)C(F)(F)F

ion formed                          atom  deprotonation enthalpy (kcal/mol)
C[Si](C)(C)C[N-]C(=O)C(N)C(F)(F)F   N     345.2
C[Si](C)(C)CNC(=O)[C-](N)C(F)(F)F   C     358.2
C[Si](C)(C)CNC(=O)C([NH-])C(F)(F)F  N     364.8

### Cc1ccc(C(N)C(=O)NCP(C)C)cc1

ion formed                       atom  deprotonation enthalpy (kcal/mol)
Cc1ccc(C(N)C(=O)[N-]CP(C)C)cc1   N     350.6
Cc1ccc([C-](N)C(=O)NCP(C)C)cc1   C     361.4
Cc1ccc(C([NH-])C(=O)NCP(C)C)cc1  N     369.6

### Cc1ccc(CNC(=O)C(C)N)cc1

ion formed                  atom  deprotonation enthalpy (kcal/mol)
Cc1ccc(C[N-]C(=O)C(C)N)cc1  N     353.7
Cc1ccc(CNC(=O)[C-](C)N)cc1  C     374.4